A relaxed molecule: calculated positions (Å); atoms in no particular order

Positions:
H1 -0.192 -1.982 3.026
H2 -1.608 -1.711 -1.769
H3 0.477 2.243 -0.015
H4 2.868 2.038 0.737
H5 1.134 -0.756 -1.958
H6 -1.648 0.327 3.084
H7 -0.282 -2.765 0.392
Si8 0.443 0.542 -1.761
C9 -1.484 -0.968 0.187
C10 -0.741 -1.901 0.838
H11 -2.916 -0.599 -1.338
C12 2.531 1.568 -0.186
H13 0.761 0.658 0.671
H14 2.812 2.225 -1.011
C15 -1.848 -0.785 -1.240
O16 -1.186 0.313 -1.846
C17 -0.690 -1.491 2.209
H18 0.763 1.442 -2.885
C19 -1.404 -0.341 2.279
H20 3.090 0.639 -0.303
C21 1.022 1.309 -0.167
O22 -1.899 -0.007 1.059

Bonds of each atom but hydrogen, with their lengths:
Si8: H5 1.484, O16 1.647, H18 1.475, C21 1.861
C9: C10 1.359, C15 1.484, O22 1.362
C10: H7 1.075, C9 1.359, C17 1.432
C12: H4 1.089, H14 1.091, H20 1.091, C21 1.531
C15: H2 1.093, C9 1.484, H11 1.088, O16 1.418
O16: Si8 1.647, C15 1.418
C17: H1 1.075, C10 1.432, C19 1.355
C19: H6 1.074, C17 1.355, O22 1.358
C21: H3 1.092, Si8 1.861, C12 1.531, H13 1.093
O22: C9 1.362, C19 1.358

Aromatic bonds: C9:C10, C9:O22, C10:C17, C17:C19, C19:O22

SMILES: CC[SiH2]OCc1ccco1

Atoms in the order of the SMILES: C12, C21, Si8, O16, C15, C9, C10, C17, C19, O22